Calculated bond dissociation enthalpies (isolated molecules, 298.15 K, machine-learned potential, ±0.5 kcal/mol)

COC=CC=C=O:

| bond | radicals formed | bond dissociation enthalpy (kcal/mol) |
| --- | --- | --- |
| C-H | CO[C]=CC=C=O + [H] (hydrogen atom) | 109.9 |
| C-C | [CH]=COC + [CH]=C=O | 106.9 |
| C-H | COC=[C]C=C=O + [H] (hydrogen atom) | 104.9 |
| C-O | C[O] (methoxy radical) + [CH]=CC=C=O | 100.7 |
| C-H | [CH2]OC=CC=C=O + [H] (hydrogen atom) | 97.0 |
| C-H | COC=C[C]=C=O + [H] (hydrogen atom) | 91.0 |
| C-O | [CH3] (methyl radical) + [O]C=CC=C=O | 51.4 |

COc1ccc(C=CC=C=O)cc1:

| bond | radicals formed | bond dissociation enthalpy (kcal/mol) |
| --- | --- | --- |
| C-C | COc1cc[c]cc1 + [CH]=CC=C=O | 118.9 |
| C-H | COc1[c]cc(C=CC=C=O)cc1 + [H] (hydrogen atom) | 112.5 |
| C-H | COc1c[c]c(C=CC=C=O)cc1 + [H] (hydrogen atom) | 111.8 |
| C-C | [CH]=Cc1ccc(OC)cc1 + [CH]=C=O | 107.4 |
| C-H | COc1ccc(C=[C]C=C=O)cc1 + [H] (hydrogen atom) | 105.5 |
| C-H | COc1ccc([C]=CC=C=O)cc1 + [H] (hydrogen atom) | 105.4 |
| C-O | C[O] (methoxy radical) + O=C=CC=Cc1cc[c]cc1 | 102.1 |
| C-H | [CH2]Oc1ccc(C=CC=C=O)cc1 + [H] (hydrogen atom) | 97.5 |
| C-H | COc1ccc(C=C[C]=C=O)cc1 + [H] (hydrogen atom) | 91.5 |
| C-O | [CH3] (methyl radical) + [O]c1ccc(C=CC=C=O)cc1 | 59.6 |

CP(C)C=CC=C=O:

| bond | radicals formed | bond dissociation enthalpy (kcal/mol) |
| --- | --- | --- |
| C-C | [CH]=CP(C)C + [CH]=C=O | 106.8 |
| C-H | CP(C)C=[C]C=C=O + [H] (hydrogen atom) | 105.3 |
| C-H | CP(C)[C]=CC=C=O + [H] (hydrogen atom) | 102.7 |
| C-H | [CH2]P(C)C=CC=C=O + [H] (hydrogen atom) | 97.6 |
| C-H | CP(C)C=C[C]=C=O + [H] (hydrogen atom) | 96.2 |
| C-P | C[P]C + [CH]=CC=C=O | 86.6 |
| C-P | [CH3] (methyl radical) + C[P]C=CC=C=O | 68.7 |

CS(=O)(=O)C=CC=C=O:

| bond | radicals formed | bond dissociation enthalpy (kcal/mol) |
| --- | --- | --- |
| C-H | CS(=O)(=O)[C]=CC=C=O + [H] (hydrogen atom) | 112.6 |
| C-C | [CH]=CS(C)(=O)=O + [CH]=C=O | 109.1 |
| C-H | CS(=O)(=O)C=[C]C=C=O + [H] (hydrogen atom) | 106.4 |
| C-H | [CH2]S(=O)(=O)C=CC=C=O + [H] (hydrogen atom) | 103.7 |
| C-H | CS(=O)(=O)C=C[C]=C=O + [H] (hydrogen atom) | 101.2 |
| C-S | C[S](=O)=O + [CH]=CC=C=O | 83.6 |
| C-S | [CH3] (methyl radical) + O=C=CC=C[S](=O)=O | 71.9 |

N#CCC=CC=C=O:

| bond | radicals formed | bond dissociation enthalpy (kcal/mol) |
| --- | --- | --- |
| C-H | N#CC[C]=CC=C=O + [H] (hydrogen atom) | 111.6 |
| C-C | [CH]=CCC#N + [CH]=C=O | 108.3 |
| C-H | N#CCC=[C]C=C=O + [H] (hydrogen atom) | 107.2 |
| C-C | [C]#N + [CH2]C=CC=C=O | 101.9 |
| C-H | N#CCC=C[C]=C=O + [H] (hydrogen atom) | 96.9 |
| C-C | [CH2]C#N + [CH]=CC=C=O | 95.0 |
| C-H | N#C[CH]C=CC=C=O + [H] (hydrogen atom) | 77.1 |

N#Cc1ccc(C=CC=C=O)cc1:

| bond | radicals formed | bond dissociation enthalpy (kcal/mol) |
| --- | --- | --- |
| C-C | [C]#N + O=C=CC=Cc1cc[c]cc1 | 134.6 |
| C-C | N#Cc1cc[c]cc1 + [CH]=CC=C=O | 118.9 |
| C-H | N#Cc1[c]cc(C=CC=C=O)cc1 + [H] (hydrogen atom) | 114.3 |
| C-H | N#Cc1c[c]c(C=CC=C=O)cc1 + [H] (hydrogen atom) | 112.4 |
| C-C | [CH]=Cc1ccc(C#N)cc1 + [CH]=C=O | 107.9 |
| C-H | N#Cc1ccc(C=[C]C=C=O)cc1 + [H] (hydrogen atom) | 105.8 |
| C-H | N#Cc1ccc([C]=CC=C=O)cc1 + [H] (hydrogen atom) | 105.2 |
| C-H | N#Cc1ccc(C=C[C]=C=O)cc1 + [H] (hydrogen atom) | 94.1 |

NC(=O)C=CC=C=O:

| bond | radicals formed | bond dissociation enthalpy (kcal/mol) |
| --- | --- | --- |
| N-H | [NH]C(=O)C=CC=C=O + [H] (hydrogen atom) | 111.3 |
| C-H | NC(=O)[C]=CC=C=O + [H] (hydrogen atom) | 111.3 |
| C-C | [CH]=CC(N)=O + [CH]=C=O | 109.7 |
| C-H | NC(=O)C=[C]C=C=O + [H] (hydrogen atom) | 108.5 |
| C-C | N[C]=O + [CH]=CC=C=O | 102.8 |
| C-H | NC(=O)C=C[C]=C=O + [H] (hydrogen atom) | 99.0 |
| C-N | [NH2] (amino radical) + O=[C]C=CC=C=O | 98.1 |

O=C=CC=CBr:

| bond | radicals formed | bond dissociation enthalpy (kcal/mol) |
| --- | --- | --- |
| C-H | O=C=CC=[C]Br + [H] (hydrogen atom) | 110.7 |
| C-C | [CH]=C=O + [CH]=CBr | 107.3 |
| C-H | O=C=C[C]=CBr + [H] (hydrogen atom) | 104.7 |
| C-H | O=C=[C]C=CBr + [H] (hydrogen atom) | 97.0 |
| C-Br | [CH]=CC=C=O + [Br] (bromine atom) | 82.5 |